Enthalpies of isomers, calculated (gas phase, 298.15 K):

C13H26N2O (±0.7 kcal/mol)

isomer,ΔH relative to the lowest isomer listed (kcal/mol)
CC(=O)N[C@H]1CC[C@H](N(C)C)[C@@H](C(C)C)C1,0.0
CN[C@H]1CN[C@H]2CC[C@@H](O)CCC[C@H]2[C@H]1C,22.8
CO[C@H]1CNC[C@@H](CC[C@H]2CCCCN2)C1,22.8
CCO[C@H]1CN(C(C)(C)C)C[C@@H]2CCN[C@@H]21,25.8
CC[C@]12CCCCO[C@@H]1CCN[C@@H]2N(C)C,34.1
CN[C@]12CCCC[C@@]1(N(C)C)C[C@H](C)OC2,35.3
CC(C)(C)[C@H]1OCCCN1CNC1CCC1,43.3

C13H10N6OS (±0.3 kcal/mol)

isomer,ΔH relative to the lowest isomer listed (kcal/mol)
O=C(C/C=C/Cc1nnsn1)c1nncc2cccnc12,0.0
O=C(C/C=C\Cc1nnsn1)c1nncc2cccnc12,0.2